## Enthalpies of homolysis, calculated (isolated molecules, 298.15 K, ±0.5 kcal/mol)

### CC(=O)CBr

| bond | radicals formed | enthalpy of homolysis (kcal/mol) |
| --- | --- | --- |
| C-C | [CH3] + O=[C]CBr | 83.9 |
| C-C | C[C]=O + [CH2]Br | 80.8 |
| C-Br | [CH2]C(C)=O + [Br] | 62.5 |
| C-H | [CH2]C(=O)CBr + [H] | 95.9 |
| C-H | CC(=O)[CH]Br + [H] | 90.7 |

### CC(=O)CC(=O)CC(C)=O

| bond | radicals formed | enthalpy of homolysis (kcal/mol) |
| --- | --- | --- |
| C-C | [CH3] + CC(=O)CC(=O)C[C]=O | 85.6 |
| C-C | C[C]=O + [CH2]C(=O)CC(C)=O | 77.9 |
| C-C | [CH2]C(C)=O + CC(=O)C[C]=O | 79.2 |
| C-H | [CH2]C(=O)CC(=O)CC(C)=O + [H] | 96.7 |
| C-H | CC(=O)[CH]C(=O)CC(C)=O + [H] | 90.9 |

### CC(=O)CC(=O)CC(C)C

| bond | radicals formed | enthalpy of homolysis (kcal/mol) |
| --- | --- | --- |
| C-C | [CH3] + CC(C)CC(=O)C[C]=O | 85.5 |
| C-C | C[C]=O + [CH2]C(=O)CC(C)C | 77.6 |
| C-C | [CH2]C(C)=O + CC(C)C[C]=O | 77.6 |
| C-C | CC(=O)C[C]=O + [CH2]C(C)C | 85.5 |
| C-C | [CH2]C(=O)CC(C)=O + C[CH]C | 82.9 |
| C-C | C[CH]CC(=O)CC(C)=O + [CH3] | 88.9 |
| C-H | [CH2]C(=O)CC(=O)CC(C)C + [H] | 96.3 |
| C-H | CC(=O)[CH]C(=O)CC(C)C + [H] | 93.3 |
| C-H | CC(=O)CC(=O)[CH]C(C)C + [H] | 92.1 |
| C-H | C[C](C)CC(=O)CC(C)=O + [H] | 96.8 |
| C-H | [CH2]C(C)CC(=O)CC(C)=O + [H] | 101.9 |

### CC(=O)CC(=O)CC(F)(F)F

| bond | radicals formed | enthalpy of homolysis (kcal/mol) |
| --- | --- | --- |
| C-C | [CH3] + O=[C]CC(=O)CC(F)(F)F | 86.1 |
| C-C | C[C]=O + [CH2]C(=O)CC(F)(F)F | 77.3 |
| C-C | [CH2]C(C)=O + O=[C]CC(F)(F)F | 78.8 |
| C-C | CC(=O)C[C]=O + [CH2]C(F)(F)F | 84.9 |
| C-C | [CH2]C(=O)CC(C)=O + F[C](F)F | 92.6 |
| C-F | CC(=O)CC(=O)C[C](F)F + [F] | 126.4 |
| C-H | [CH2]C(=O)CC(=O)CC(F)(F)F + [H] | 96.7 |
| C-H | CC(=O)[CH]C(=O)CC(F)(F)F + [H] | 92.6 |
| C-H | CC(=O)CC(=O)[CH]C(F)(F)F + [H] | 99.2 |